Distorted molecules: computed positions (bohr) and forces (hartree/bohr, ±0.00018); atoms in the order of the SMILES, hydrogens last

NC[C@@H]1CC[C@@H](S)C1=O

Energy above the relaxed shape: 0.1374 hartree

20
positions, forces
N -1.940 -3.539 -1.897 0.1091 0.0610 -0.0183
C -2.718 -2.956 0.536 0.0993 0.0406 0.0581
C -1.260 -0.464 1.107 0.0349 0.0110 0.0415
C -1.982 1.963 -0.336 0.0592 -0.0546 -0.0603
C 0.656 3.609 -0.191 -0.0773 0.0425 0.0387
C 2.780 1.990 -0.177 0.0156 -0.0940 -0.0965
S 5.713 2.994 0.926 0.0223 -0.0338 0.0221
C 1.717 -0.851 0.703 -0.1201 0.2119 -0.0366
O 3.097 -2.326 1.209 0.1185 -0.1686 0.0472
H -0.027 -4.308 -2.137 -0.0520 0.0245 0.0199
H -2.965 -4.744 -2.466 -0.0908 -0.1105 -0.0670
H -4.509 -2.414 1.070 -0.0521 -0.0093 -0.0096
H -1.813 -4.248 1.859 -0.0156 -0.0073 0.0118
H -1.086 0.073 3.287 -0.0116 -0.0144 -0.0373
H -2.229 1.102 -2.470 0.0035 0.0303 0.0476
H -3.742 2.700 0.276 -0.0078 0.0180 0.0070
H 0.738 5.030 -1.664 -0.0043 0.0055 0.0033
H 0.668 4.498 1.768 -0.0070 0.0016 -0.0232
H 3.265 1.451 -2.459 -0.0178 0.0092 0.0529
H 6.491 0.402 1.198 -0.0059 0.0362 -0.0015

CS[C@@H]1CC[C@H](C#N)C1

Energy above the relaxed shape: 0.0491 hartree

20
positions, forces
C -1.703 4.203 1.164 -0.0867 0.0526 -0.1005
S -2.386 2.060 3.294 0.0014 -0.0756 0.0511
C -0.787 -0.836 1.941 -0.0165 0.0148 0.0472
C 2.072 -0.532 1.754 -0.0190 0.0012 -0.0653
C 2.635 -2.402 -0.451 -0.0262 -0.0385 0.0272
C 0.367 -2.088 -2.245 0.0046 0.0173 -0.0454
C 0.830 0.322 -3.811 -0.0078 -0.0083 0.0062
N 1.064 2.232 -4.888 -0.0001 -0.0180 0.0094
C -1.969 -1.680 -0.559 0.0241 0.0219 0.0011
H -2.672 5.967 1.769 0.0061 -0.0094 -0.0015
H 0.065 4.727 0.644 0.0613 0.0073 -0.0064
H -2.784 3.836 -0.923 0.0277 0.0070 0.0512
H -1.114 -2.281 3.440 -0.0035 0.0102 -0.0107
H 2.467 1.309 0.905 0.0049 0.0039 0.0111
H 3.028 -0.853 3.464 0.0129 -0.0026 0.0187
H 2.428 -4.417 0.325 0.0101 0.0253 -0.0113
H 4.370 -2.179 -1.448 0.0148 0.0007 -0.0016
H 0.139 -3.684 -3.687 0.0045 0.0216 0.0226
H -3.314 -0.262 -1.258 0.0049 -0.0096 -0.0017
H -2.834 -3.431 -0.210 -0.0177 -0.0217 -0.0015

C#C[C@@H]1C[C@H]1[S@](C)=O

Energy above the relaxed shape: 0.0137 hartree

16
positions, forces
C -2.448 2.344 -4.980 0.0106 -0.0128 0.0534
C -2.038 1.776 -2.776 -0.0077 0.0037 -0.0323
C -1.591 1.040 -0.199 0.0165 0.0156 0.0003
C -0.680 3.063 1.658 -0.0051 -0.1064 0.0274
C 1.158 0.929 0.720 -0.0491 0.0268 0.0079
S 1.893 -1.560 2.805 0.0253 0.0064 0.0105
C 2.292 -3.960 0.450 -0.0137 0.0200 0.0061
O -0.377 -2.122 4.314 -0.0112 -0.0026 -0.0021
H -2.799 2.911 -6.816 -0.0041 0.0061 -0.0222
H -2.811 -0.390 0.585 -0.0021 -0.0007 0.0018
H -1.435 2.719 3.561 0.0060 0.0067 -0.0090
H -0.394 4.834 1.067 0.0115 0.0624 -0.0227
H 2.559 1.563 -0.556 0.0148 -0.0003 -0.0103
H 3.834 -3.377 -0.739 0.0056 -0.0027 -0.0055
H 2.639 -5.606 1.525 0.0087 -0.0203 0.0062
H 0.518 -4.120 -0.525 -0.0059 -0.0021 -0.0093

CC(=O)/C=C(\O)c1ccc([N+](=O)[O-])cc1

Energy above the relaxed shape: 0.0197 hartree

24
positions, forces
C 2.226 -6.059 -5.506 0.0076 0.0011 -0.0186
C 1.650 -3.323 -5.257 -0.0225 -0.0278 0.0890
O 1.634 -1.869 -6.967 0.0063 0.0409 -0.0566
C 0.941 -2.477 -2.641 0.0066 0.0356 -0.0278
C 0.412 0.072 -2.246 -0.0109 -0.0359 0.0196
O 0.278 1.739 -4.065 0.0193 -0.0034 -0.0345
C -0.284 1.104 0.275 -0.0040 -0.0184 0.0093
C -0.958 -0.559 2.361 0.0173 0.0551 -0.0503
C -1.540 0.554 4.572 -0.0132 -0.0068 0.0497
C -1.507 3.192 4.919 0.0062 -0.0188 -0.0230
N -2.147 4.190 7.341 -0.0016 0.0661 0.0086
O -2.118 6.563 7.583 0.0026 -0.0304 -0.0101
O -2.716 2.816 9.049 -0.0048 -0.0264 0.0153
C -0.903 4.778 2.945 -0.0003 0.0075 -0.0079
C -0.325 3.715 0.579 -0.0023 -0.0091 0.0205
H 3.869 -6.469 -4.358 0.0019 -0.0049 0.0029
H 2.645 -6.400 -7.487 0.0019 -0.0049 0.0002
H 0.643 -7.220 -4.937 -0.0025 -0.0010 0.0043
H 0.966 -3.721 -1.075 0.0026 -0.0106 0.0080
H 0.954 0.804 -5.635 -0.0136 0.0116 0.0178
H -1.035 -2.497 2.037 -0.0015 -0.0283 0.0009
H -2.061 -0.649 6.199 0.0029 0.0117 -0.0106
H -0.915 6.822 3.190 0.0000 -0.0077 0.0012
H 0.128 4.916 -0.971 0.0022 0.0050 -0.0079

CO/C(CN(C)C)=N/Cc1cccs1

Energy above the relaxed shape: 0.2237 hartree

30
positions, forces
C 2.591 2.265 -5.816 -0.0191 0.0662 -0.0314
O 1.398 0.038 -5.052 -0.0318 0.0930 -0.3378
C 1.359 -0.566 -3.041 0.0974 -0.0651 0.4241
C 0.081 -2.979 -2.208 -0.0275 -0.0087 -0.0980
N -1.570 -2.665 -0.255 -0.0289 -0.0494 0.0621
C -2.757 -5.168 0.486 -0.1121 0.0725 -0.0503
C -3.425 -0.808 -0.523 -0.0168 0.0467 -0.0243
N 3.011 0.708 -1.306 -0.0629 -0.0537 -0.0267
C 3.231 -0.351 1.438 0.0111 0.0555 -0.0436
C 1.488 1.271 3.092 0.0348 0.0632 -0.0163
C 1.275 4.038 2.865 -0.0366 -0.0505 0.0312
C -0.372 5.080 4.919 0.0817 -0.1050 -0.0523
C -0.616 3.174 6.597 -0.1125 0.0464 0.0991
S 0.241 0.371 5.905 0.0247 -0.0621 -0.0226
H 2.152 2.546 -7.876 0.0026 -0.0084 0.0222
H 4.538 2.123 -5.563 0.0329 -0.0072 0.0054
H 2.057 4.164 -4.809 -0.0012 -0.0458 -0.0089
H 1.280 -4.552 -1.753 0.0159 -0.0016 -0.0057
H -1.064 -3.537 -4.266 0.0225 0.0028 0.0460
H -4.376 -4.990 1.990 0.0422 0.0041 -0.0201
H -4.070 -5.807 -1.294 0.0336 0.0073 0.0326
H -1.508 -6.514 0.898 0.0528 -0.0519 0.0176
H -4.836 -1.188 -2.121 0.0234 0.0062 0.0012
H -4.750 -1.004 1.033 0.0082 0.0164 0.0120
H -2.365 1.195 -0.749 -0.0349 -0.0437 0.0084
H 2.818 -2.306 1.680 -0.0007 -0.0160 -0.0007
H 5.343 0.087 1.529 -0.0289 -0.0103 0.0214
H 2.000 5.030 1.266 0.0031 0.0039 -0.0060
H -0.927 6.831 5.143 -0.0279 0.0853 0.0089
H -2.285 3.121 8.332 0.0550 0.0098 -0.0474

CO[C@@H]1C=CCC[C@@H]1c1ccco1

Energy above the relaxed shape: 0.2798 hartree

27
positions, forces
C -4.405 1.850 -1.253 0.0663 -0.0479 -0.0128
O -2.195 2.426 0.343 -0.0206 0.0039 0.0053
C -1.298 0.438 2.107 -0.0749 -0.0451 -0.1285
C -0.563 1.556 4.305 -0.2134 0.0182 0.0422
C 1.536 1.926 5.058 0.2218 0.0951 0.1091
C 3.858 1.474 3.458 0.0039 0.0149 0.0277
C 2.916 1.149 0.761 0.1207 -0.4195 0.2086
C 0.916 -0.900 0.954 -0.0156 0.0218 -0.0707
C 0.663 -1.774 -1.842 -0.0895 -0.0636 0.2177
C 1.407 -1.614 -4.024 0.0855 0.1388 -0.1718
C -0.177 -2.822 -5.948 0.0439 0.0143 0.0309
C -1.423 -4.135 -4.231 -0.1297 -0.1335 -0.1029
O -1.368 -3.955 -1.866 0.0602 0.0685 0.0466
H -3.663 0.463 -2.740 -0.0140 0.0177 0.0140
H -4.939 3.506 -2.209 -0.0066 0.0232 -0.0043
H -5.941 0.883 -0.369 -0.0096 0.0007 0.0171
H -2.938 -0.897 2.131 0.0115 0.0072 0.0152
H -2.123 2.320 5.501 0.0076 -0.0096 -0.0108
H 1.827 3.244 6.929 -0.0052 -0.0410 -0.0445
H 4.814 -0.137 4.392 0.0012 0.0019 -0.0182
H 5.182 3.093 3.616 -0.0088 -0.0077 0.0013
H 2.851 2.510 0.005 -0.0444 0.3340 -0.1942
H 4.510 -0.143 -0.131 -0.0187 0.0381 0.0064
H 1.068 -2.556 2.189 0.0261 0.0040 -0.0048
H 2.484 0.345 -4.494 -0.0136 -0.0545 0.0098
H 0.064 -2.775 -7.988 -0.0061 -0.0067 0.0127
H -2.853 -5.726 -4.718 0.0220 0.0269 -0.0010